# Conformers, calculated (gas phase, atoms numbered as in the SMILES, hydrogens last, ±0.004 eV)

## Cc1csc(C#C[C@H]2CC[C@@H]3C[C@H](NN)N[C@H](C=O)[C@@H]3C2)c1

{"conformer": "1", "shape": "C12-C13-N14-N15 -178°; C13-N14-N15-H37 -90°; N16-C17-C18-O19 -14°; C7 on C8 axial; C12 on C11 axial; C17 on C20 equatorial; C10 on C11 equatorial; N14 on C13 equatorial; C18 on C17 equatorial; C21 on C20 axial", "delta_e_ev": 0.000}
{"conformer": "2", "shape": "C12-C13-N14-N15 69°; C13-N14-N15-H37 -86°; N16-C17-C18-O19 -15°; C7 on C8 axial; C12 on C11 axial; C17 on C20 equatorial; C10 on C11 equatorial; N14 on C13 equatorial; C18 on C17 equatorial; C21 on C20 axial", "delta_e_ev": 0.060}
{"conformer": "3", "shape": "C12-C13-N14-N15 171°; C13-N14-N15-H37 74°; N16-C17-C18-O19 -16°; C7 on C8 axial; C12 on C11 axial; C17 on C20 equatorial; C10 on C11 equatorial; N14 on C13 equatorial; C18 on C17 equatorial; C21 on C20 axial", "delta_e_ev": 0.083}
{"conformer": "4", "shape": "C12-C13-N14-N15 67°; C13-N14-N15-H37 90°; N16-C17-C18-O19 -154°; C7 on C8 axial; C12 on C11 axial; C17 on C20 equatorial; C10 on C11 equatorial; N14 on C13 equatorial; C18 on C17 equatorial; C21 on C20 axial", "delta_e_ev": 0.083}

## Cc1csc(C#N)c1/N=C/c1csc(O)n1

{"conformer": "1", "shape": "C5-C8-N9-C10 -47°; N9-C10-C11-C12 -6°; S13-C14-O15-H23 -179°", "delta_e_ev": 0.000}
{"conformer": "2", "shape": "C5-C8-N9-C10 -44°; N9-C10-C11-C12 -178°; S13-C14-O15-H23 179°", "delta_e_ev": 0.042}
{"conformer": "3", "shape": "C5-C8-N9-C10 -48°; N9-C10-C11-C12 -7°; S13-C14-O15-H23 -2°", "delta_e_ev": 0.177}
{"conformer": "4", "shape": "C5-C8-N9-C10 -44°; N9-C10-C11-C12 -177°; S13-C14-O15-H23 2°", "delta_e_ev": 0.231}

## Cc1csc(C(=O)Cn2nnc3c(F)cccc32)c1

{"conformer": "1", "shape": "S4-C5-C6-O7 -4°; C5-C6-C8-N9 -60°; C6-C8-N9-N10 118°", "delta_e_ev": 0.000}
{"conformer": "2", "shape": "S4-C5-C6-O7 -5°; C5-C6-C8-N9 -59°; C6-C8-N9-N10 119°", "delta_e_ev": 0.000}
{"conformer": "3", "shape": "S4-C5-C6-O7 -4°; C5-C6-C8-N9 -58°; C6-C8-N9-N10 120°", "delta_e_ev": 0.001}
{"conformer": "4", "shape": "S4-C5-C6-O7 -3°; C5-C6-C8-N9 -62°; C6-C8-N9-N10 118°", "delta_e_ev": 0.001}